Bond dissociation enthalpy by substituent, computed (gas phase, 298.15 K, ±2 kJ/mol):

| substituent | molecule | product | bond dissociation enthalpy (kJ/mol) |
| --- | --- | --- | --- |
| cyclopropyl | ClN1CCOC(C2CC2)C1 | ClN1C[CH]OC(C2CC2)C1 + [H] | 402 |
| dimethylamino | CN(C)C1CN(Cl)CCO1 | CN(C)C1CN(Cl)C[CH]O1 + [H] | 405 |
| phenyl | ClN1CCOC(c2ccccc2)C1 | ClN1C[CH]OC(c2ccccc2)C1 + [H] | 405 |
| trifluoromethyl | FC(F)(F)C1CN(Cl)CCO1 | FC(F)(F)C1CN(Cl)C[CH]O1 + [H] | 406 |
| amino | NC1CN(Cl)CCO1 | NC1CN(Cl)C[CH]O1 + [H] | 406 |
| benzyl | ClN1CCOC(Cc2ccccc2)C1 | ClN1C[CH]OC(Cc2ccccc2)C1 + [H] | 407 |
| hydroxymethyl | OCC1CN(Cl)CCO1 | OCC1CN(Cl)C[CH]O1 + [H] | 408 |
| acetyl | CC(=O)C1CN(Cl)CCO1 | CC(=O)C1CN(Cl)C[CH]O1 + [H] | 409 |
| methoxycarbonyl | COC(=O)C1CN(Cl)CCO1 | COC(=O)C1CN(Cl)C[CH]O1 + [H] | 410 |
| methylsulfonyl | CS(=O)(=O)C1CN(Cl)CCO1 | CS(=O)(=O)C1CN(Cl)C[CH]O1 + [H] | 411 |
| ethynyl | C#CC1CN(Cl)CCO1 | C#CC1CN(Cl)C[CH]O1 + [H] | 411 |
| bromo | ClN1CCOC(Br)C1 | ClN1C[CH]OC(Br)C1 + [H] | 416 |